Calculated positions (Å) and forces (eV/Å, ±0.009), distorted molecules. Atoms in the order of the SMILES, hydrogens last

COC[C@H]1C[C@@H]1/C=C/S(C)(=O)=O

Energy above the relaxed shape: 10.183 eV

C1: at (2.948, -1.503, 3.273); force (2.055, -0.504, -15.919)
O2: at (1.628, -1.246, 2.297); force (3.103, -1.642, -0.017)
C3: at (1.950, -2.007, 1.088); force (-4.460, 4.665, -2.720)
C4: at (0.517, -1.789, 0.093); force (2.199, 3.503, 11.555)
C5: at (-0.668, -1.478, 0.964); force (-4.433, -3.631, 0.136)
C6: at (-0.241, -0.286, 0.411); force (3.794, 4.563, -1.609)
C7: at (-0.742, 0.285, -0.916); force (0.411, 0.777, 4.226)
C8: at (-0.956, 1.608, -1.073); force (3.710, 3.275, 1.180)
S9: at (-1.401, 2.370, -2.567); force (-0.341, -13.177, -3.292)
C10: at (-2.829, 2.980, -2.203); force (-0.538, 9.283, -3.502)
O11: at (-0.470, 3.140, -3.256); force (1.636, 2.615, -0.535)
O12: at (-1.843, 0.859, -3.368); force (1.322, 5.905, 2.361)
H13: at (2.748, -1.011, 3.981); force (-2.462, 5.725, 10.640)
H14: at (3.079, -2.435, 2.949); force (0.629, -4.210, 1.132)
H15: at (3.806, -0.972, 2.515); force (-1.952, -0.851, 2.583)
H16: at (2.617, -1.540, 0.358); force (0.916, -0.112, 1.019)
H17: at (2.009, -3.019, 1.190); force (0.594, -2.658, 0.729)
H18: at (0.361, -1.936, -0.827); force (-0.641, -1.926, -6.736)
H19: at (-1.634, -1.913, 0.641); force (0.405, 0.298, -0.480)
H20: at (-0.862, -1.400, 2.026); force (1.496, -0.738, 0.344)
H21: at (0.287, 0.436, 1.217); force (-1.086, -1.616, -2.374)
H22: at (-1.060, -0.515, -1.491); force (-0.957, -0.637, -1.893)
H23: at (-0.279, 2.507, -0.463); force (-2.114, -2.929, -0.910)
H24: at (-3.429, 2.552, -1.611); force (-4.640, -5.011, 3.210)
H25: at (-2.731, 3.810, -1.468); force (0.960, 0.499, -0.560)
H26: at (-3.261, 3.546, -3.120); force (0.394, -1.467, 1.433)

Bond to hydrogen, length, relaxed length, force on H away from its neighbour:
C1–H13 0.885 1.086 12.250
C1–H14 0.995 1.094 3.656
C1–H15 1.262 1.093 -3.237
C3–H16 1.094 1.097 -0.169
C3–H17 1.019 1.097 2.748
C4–H18 0.945 1.083 6.966
C5–H19 1.108 1.080 -0.330
C5–H20 1.082 1.079 0.016
C6–H21 1.204 1.080 -3.034
C7–H22 1.035 1.085 1.838
C8–H23 1.280 1.081 -3.609
C10–H24 0.945 1.086 7.224
C10–H25 1.113 1.087 0.087
C10–H26 1.161 1.088 -1.994

CP(C)CCCC(N)=O

Energy above the relaxed shape: 4.253 eV

C1: at (2.070, -0.643, 1.921); force (-2.080, 0.454, -2.217)
P2: at (0.391, -0.021, 1.323); force (0.251, 0.431, -1.383)
C3: at (0.303, 1.763, 1.979); force (4.819, -3.860, 2.141)
C4: at (0.790, 0.420, -0.602); force (-2.791, -8.749, 3.905)
C5: at (-0.389, 0.842, -1.251); force (0.265, 6.144, -3.871)
C6: at (-1.728, 0.208, -1.348); force (2.238, -3.168, -0.547)
C7: at (-1.414, -1.280, -1.989); force (-5.139, 3.635, 19.118)
N8: at (-1.514, -2.258, -0.901); force (-0.040, -1.510, -7.287)
O9: at (-1.123, -1.383, -3.010); force (4.388, -2.875, -15.986)
H10: at (1.908, -0.862, 2.923); force (0.398, 0.301, 2.067)
H11: at (2.756, 0.107, 1.590); force (1.005, 0.064, 0.478)
H12: at (2.196, -1.612, 1.469); force (0.396, -0.203, -0.579)
H13: at (0.239, 1.479, 3.081); force (0.255, 1.340, -1.196)
H14: at (1.210, 2.297, 1.608); force (-0.925, -0.040, 0.770)
H15: at (-0.567, 2.031, 1.608); force (-4.052, 2.056, -1.495)
H16: at (1.219, -0.596, -0.884); force (-1.011, 0.583, -0.257)
H17: at (1.622, 0.872, -0.537); force (5.398, 4.804, -0.061)
H18: at (-0.504, 1.903, -0.860); force (-0.571, -0.837, -0.059)
H19: at (-0.068, 1.201, -2.302); force (-0.465, -0.944, 0.915)
H20: at (-2.007, 0.132, -0.330); force (-1.621, -0.111, 0.688)
H21: at (-2.266, 0.750, -2.087); force (-1.015, 0.413, 0.078)
H22: at (-1.177, -3.184, -1.172); force (-0.150, 0.503, 0.426)
H23: at (-1.431, -2.013, -0.012); force (0.452, 1.566, 4.352)

Bond to hydrogen, length, relaxed length, force on H away from its neighbour:
C1–H10 1.038 1.089 1.869
C1–H11 1.069 1.092 0.542
C1–H12 1.077 1.090 0.472
C3–H13 1.140 1.090 -1.505
C3–H14 1.116 1.092 -1.027
C3–H15 0.983 1.090 4.711
C4–H16 1.138 1.093 -0.838
C4–H17 0.949 1.094 7.016
C5–H18 1.137 1.093 -0.744
C5–H19 1.156 1.090 -1.254
C6–H20 1.058 1.091 1.097
C6–H21 1.063 1.089 0.670
N8–H22 1.022 1.004 -0.618
N8–H23 0.926 1.006 4.634